Deprotonation enthalpies (calculated, gas phase, 298.15 K, from a machine-learned potential, ±0.6 kcal/mol):

C=CC=C(C(=O)OC(C)=O)c1ccc(F)cc1

ion formed: atom; deprotonation enthalpy (kcal/mol)
C=CC=C(C(=O)OC([CH2-])=O)c1ccc(F)cc1: C; 350.8

C=CC=C(C(=O)OC(C)=O)c1ccccc1

C=CC=C(C(=O)OC([CH2-])=O)c1ccccc1: C; 355.3